Calculated electron affinities of radicals (isolated molecules, 298.15 K, machine-learned potential, ±0.02 eV):

radical: anion | electron affinity (eV)
[CH2]S(=O)C=CC=N: [CH2-]S(=O)C=CC=N | 2.234
[O]C(F)C=CC=O: O=CC=CC([O-])F | 3.384
O=[N+]([O-])COCOC[S]: O=[N+]([O-])COCOC[S-] | 2.670
N#C[C](N)CC1CO1: N#C[C-](N)CC1CO1 | 1.080
N#CC([NH])CC1CO1: N#CC([NH-])CC1CO1 | 1.853
[O]C(=O)C(S)C(=O)O: O=C([O-])C(S)C(=O)O | 4.727
O=C(O)[C](S)C(=O)O: O=C(O)[C-](S)C(=O)O | 3.155
O=C(O)C([S])C(=O)O: O=C(O)C([S-])C(=O)O | 3.530
C[C]1CC(CN)OC1=O: C[C-]1CC(CN)OC1=O | 1.621
CC1CC(C[NH])OC1=O: CC1CC(C[NH-])OC1=O | 1.354
[CH2]C(=O)CCCCCN: [CH2-]C(=O)CCCCCN | 2.097
CC(=O)[CH]CCCCN: CC(=O)[CH-]CCCCN | 1.934
CC(=O)CCCCC[NH]: CC(=O)CCCCC[NH-] | 0.866